**Computed enthalpies of isomers (isolated molecules, 298.15 K)**

**C8H9BFNO (±2 kJ/mol)**

| isomer | enthalpy above the lowest of these (kJ/mol) |
| --- | --- |
| NC(=O)CBc1ccc(F)cc1 | 0 |
| NC(=O)BCc1ccc(F)cc1 | 41 |

**C12H20N4O3Si (±1.3 kJ/mol)**

| isomer | enthalpy above the lowest of these (kJ/mol) |
| --- | --- |
| C[Si](C)(C)O/N=C/[C@H]1c2n[nH]nc2C[C@H](C=O)[C@@H]1CO | 0 |
| C[Si](C)(C)O/N=C\[C@H]1c2n[nH]nc2C[C@H](C=O)[C@H]1CO | 0 |
| C[Si](C)(C)O/N=C/[C@H]1c2n[nH]nc2C[C@@H](C=O)[C@@H]1CO | 3 |
| C[Si](C)(C)O/N=C/[C@H]1c2n[nH]nc2C[C@H](C=O)[C@H]1CO | 6 |

**C11H15N3 (±3 kJ/mol)**

| isomer | enthalpy above the lowest of these (kJ/mol) |
| --- | --- |
| c1cnc2c(n1)C[C@H]1CCCC[C@@H]1N2 | 0 |
| CCC(C)(C)c1cnc2nc[nH]c2c1 | 16 |
| c1ncc2c(n1)CC[C@H]1NCCC[C@H]21 | 30 |
| c1ncc2c(n1)C[C@H]1CCNC[C@@H]1C2 | 33 |
| c1ncc2c(n1)CCN[C@H]1CCC[C@H]21 | 59 |
| c1cnc2c(c1)CCC[C@H]1NCN[C@H]21 | 69 |
| c1cc2c(nn1)C[C@H]1NCCC[C@@H]1C2 | 117 |
| C(#Cn1nccn1)C1CCCCCC1 | 352 |

**C6H4N2O (±1.7 kJ/mol)**

| isomer | enthalpy above the lowest of these (kJ/mol) |
| --- | --- |
| N#C/C=C/C(=O)CC#N | 0 |
| [O-][N+]#Cc1ccncc1 | 136 |
| C#CCC(=O)/N=C/C#N | 147 |
| C#CCC(O)(C#N)C#N | 153 |

**C11H21OP (±1 kJ/mol)**

| isomer | enthalpy above the lowest of these (kJ/mol) |
| --- | --- |
| CP(C)[C@]12CCCC[C@H]1CCOC2 | 0 |
| CP(C)[C@]12CCCC[C@@H]1CCOC2 | 29 |

**C19H33NO (±1.3 kJ/mol)**

| isomer | enthalpy above the lowest of these (kJ/mol) |
| --- | --- |
| C[C@H](C1CCCCCC1)[C@@H]1C[C@@H]2[C@H]3CCCC[C@H]3O[C@@H]2N1 | 0 |
| C[C@H](C1CCCCCC1)[C@@H]1C[C@H]2[C@@H]3CCCC[C@H]3O[C@H]2N1 | 22 |
| C[C@H](C1CCCCCC1)[C@H]1C[C@@H]2[C@@H]3CCCC[C@@H]3O[C@H]2N1 | 94 |
| C[C@H](C1CCCCCC1)[C@@H]1C[C@H]2[C@H]3CCCC[C@@H]3O[C@@H]2N1 | 120 |

**C8H13NO3Si (±2 kJ/mol)**

| isomer | enthalpy above the lowest of these (kJ/mol) |
| --- | --- |
| C[Si](C)(C)N(C(=O)O)c1ccco1 | 0 |
| COC(=O)c1cnc([Si](C)(C)C)o1 | 109 |
| C[Si](C)(C)c1cc(CC(=O)O)on1 | 157 |
| COC(=O)c1cc([Si](C)(C)C)no1 | 213 |

**C14H26N2O2S (±3 kJ/mol)**

| isomer | enthalpy above the lowest of these (kJ/mol) |
| --- | --- |
| CC(=O)N[C@]1(CCO)CNC[C@H]2SC[C@@H](C(C)C)[C@@H]21 | 0 |
| CS[C@]1(C(=O)O)CN[C@H](N(C)CC2CCCCC2)C1 | 20 |
| CS(=O)(=O)[C@H]1CCC[C@H]2N[C@H]3CCC[C@H]3C[C@@H]2NC1 | 82 |
| NC[C@H]1CC[C@H]2[C@@H]1CCN[C@H]2[C@@H](O)[C@H]1COCSC1 | 91 |